Calculated reaction thermochemistry (gas phase, 298.15 K, ±0.8 kcal/mol):

reaction: type; ΔH (kcal/mol); ΔG (kcal/mol); log10 K
CS(=O)(=O)c1cc(F)nc(C#N)c1 + ClCl ⇌ CS(=O)(=O)c1cc(F)nc(C#N)c1Cl + Cl: chlorination of the aromatic ring; -23.1; -22.3; 16.4
CS(=O)(=O)c1cc(F)nc(C#N)c1 + O[N+](=O)[O-] ⇌ CS(=O)(=O)c1cc(F)nc(C#N)c1[N+](=O)[O-] + O: nitration of the aromatic ring with nitric acid; -16.3; -14.6; 10.7
CS(=O)(=O)c1cc(F)nc(C=O)c1 + ClCl ⇌ CS(=O)(=O)c1cc(C=O)nc(F)c1Cl + Cl: chlorination of the aromatic ring; -22.7; -22.0; 16.1
CS(=O)(=O)c1cc(F)nc(C=O)c1 + NO ⇌ CS(=O)(=O)c1cc(F)nc(C=NO)c1 + O: oxime formation; -14.7; -13.3; 9.7
CS(=O)(=O)c1cc(N)nc(C2CC2)c1 + ClCl ⇌ Nc1cc(S(=O)(=O)CCl)cc(C2CC2)n1 + Cl: chlorination of a saturated carbon; -22.5; -21.8; 15.9
CS(=O)(=O)c1cc(N)nc(C2CC2)c1 + [H][H] ⇌ CC(C)c1cc(S(C)(=O)=O)cc(N)n1: opening of the three-membered ring with hydrogen; -35.5; -27.7; 20.3
CS(=O)(=O)c1cc(O)cc(O)n1 + O[N+](=O)[O-] ⇌ CS(=O)(=O)c1cc(O)c([N+](=O)[O-])c(O)n1 + O: nitration of the aromatic ring with nitric acid; -27.8; -25.5; 18.7
CS(=O)(=O)c1cc(O)cc(O)n1 + ClCl ⇌ O=S(=O)(CCl)c1cc(O)cc(O)n1 + Cl: chlorination of a saturated carbon; -23.1; -22.4; 16.4
CSc1cc(C(C)(C)C)cc(Br)n1 + Cl ⇌ CSc1cc(C(C)(C)C)cc(Cl)n1 + Br: exchange of bromine for chlorine; 0.7; 0.7; -0.5
CSc1cc(C(C)(C)C)cc(Br)n1 + ClCl ⇌ CSc1cc(C(C)(C)CCl)cc(Br)n1 + Cl: chlorination of a saturated carbon; -27.7; -27.0; 19.8
CSc1cc(C(C)C)cc(Cl)n1 + ClCl ⇌ CSc1cc(C(C)C)c(Cl)c(Cl)n1 + Cl: chlorination of the aromatic ring; -26.3; -25.4; 18.6
CSc1cc(C(C)C)cc(Cl)n1 + C ⇌ CCC + CSc1cc(C)cc(Cl)n1: exchange of groups with methane; 4.0; 1.4; -1.0
CSc1cc(C(N)=O)cc(C(C)C)n1 + O[N+](=O)[O-] ⇌ CSc1nc(C(C)C)cc(C(N)=O)c1[N+](=O)[O-] + O: nitration of the aromatic ring with nitric acid; -21.8; -20.1; 14.8
CSc1cc(C(N)=O)cc(C(C)C)n1 + O[N+](=O)[O-] ⇌ CSc1cc(C(N)=O)c([N+](=O)[O-])c(C(C)C)n1 + O: nitration of the aromatic ring with nitric acid; -23.4; -21.8; 16.0
CSc1cc(C)nc(Cc2ccccc2)c1 + ClCl ⇌ CSc1cc(C)nc(C(Cl)c2ccccc2)c1 + Cl: chlorination of a saturated carbon; -28.3; -27.3; 20.0
CSc1cc(C)nc(Cc2ccccc2)c1 + C ⇌ CSc1cc(C)nc(C)c1 + Cc1ccccc1: exchange of groups with methane; 2.7; -1.3; 0.9
CSc1cc(C2CC2)cc(C(C)C)n1 + ClCl ⇌ CC(C)c1cc(C2CC2)cc(SCCl)n1 + Cl: chlorination of a saturated carbon; -25.5; -24.5; 17.9
CSc1cc(C2CC2)cc(C(C)C)n1 + [H][H] ⇌ CSc1cc(C(C)C)cc(C(C)C)n1: opening of the three-membered ring with hydrogen; -36.4; -28.6; 20.9
CSc1cc(C=O)nc(C(C)=O)c1 + CO ⇌ COC(C)(O)c1cc(SC)cc(C=O)n1: addition of methanol to the carbonyl group; -9.1; 4.6; -3.4
CSc1cc(C=O)nc(C(C)=O)c1 + NO ⇌ CSc1cc(C=NO)nc(C(C)=O)c1 + O: oxime formation; -13.6; -12.3; 9.0
CSc1cc(CN)nc(C2CC2)c1 + ClCl ⇌ NCc1cc(SCCl)cc(C2CC2)n1 + Cl: chlorination of a saturated carbon; -24.5; -23.8; 17.4
CSc1cc(CN)nc(C2CC2)c1 + C ⇌ CN + CSc1cc(C)nc(C2CC2)c1: exchange of groups with methane; 6.3; 4.0; -2.9
CSc1cc(Cc2ccccc2)cc([N+](=O)[O-])n1 + O[N+](=O)[O-] ⇌ CSc1cc(Cc2ccccc2)c([N+](=O)[O-])c([N+](=O)[O-])n1 + O: nitration of the aromatic ring with nitric acid; -19.6; -17.6; 12.9
CSc1cc(Cc2ccccc2)cc([N+](=O)[O-])n1 + ClCl ⇌ CSc1cc(Cc2ccc(Cl)cc2)cc([N+](=O)[O-])n1 + Cl: chlorination of the aromatic ring; -29.0; -28.3; 20.7